# Geometry and vibrations of COCOC(=O)[C@@H](N)C(=O)OC, C6H11NO5 (calculated, isolated molecules, Å, at the energy minimum)

Frequencies (harmonic, cm-1): 17, 37, 57, 67, 116, 139, 150, 169, 184, 220, 238, 275, 316, 321, 360, 411, 473, 536, 598, 694, 751, 845, 891, 958, 967, 972, 989, 1032, 1130, 1165, 1185, 1185, 1198, 1217, 1223, 1238, 1260, 1314, 1322, 1336, 1414, 1449, 1478, 1485, 1497, 1500, 1508, 1519, 1526, 1664, 1788, 1807, 3020, 3043, 3066, 3069, 3098, 3149, 3154, 3162, 3182, 3499, 3581
Zero-point energy: 116.1 kcal/mol
Entropy at 298.15 K (vibrations below 60 cm^-1 counted as 60): 490.8 J/(mol K)
Rotational constants (GHz): 1.297, 0.632, 0.464

23
COCOC(=O)[C@@H](N)C(=O)OC C6H11NO5
O -0.82 0.73 1.10
H -2.44 -0.69 -3.34
H 2.91 -0.45 1.76
O 2.29 0.05 -0.43
O -0.51 -1.15 -2.99
H 0.80 0.31 -2.37
H 2.04 -0.82 3.09
H -2.39 1.97 0.82
O 0.41 0.92 2.97
C -1.64 -0.34 -2.70
O 0.41 -1.08 -0.91
H -1.42 0.71 -2.93
H -1.93 -0.43 -1.66
H 1.46 -1.33 -2.67
N 2.18 -1.07 2.12
H 0.30 -1.67 1.42
C 0.61 -0.76 -2.30
C 0.97 -0.81 1.38
C 1.31 -0.56 -0.08
H -1.02 2.71 1.69
C 0.18 0.38 1.92
H -2.08 1.56 2.53
C -1.63 1.82 1.58